Proton affinities of C#Cc1ccc2ccc(C(C)=O)nc2c1 (calculated, gas phase, 298.15 K, ±3 kJ/mol)

ion formed                     atom  proton affinity (kJ/mol)
C#Cc1ccc2ccc(C(C)=O)[nH+]c2c1  N     946.0
C#Cc1ccc2ccc(C(C)=[OH+])nc2c1  O     882.9